# Calculated effects of one substituent (gas phase)

## Length of the C-C bond

substituent: molecule, length of the C-C bond (Å)
methoxycarbonyl: COCC#CC(=O)OC, 1.468
benzyl: COCC#CCc1ccccc1, 1.468
aminomethyl: COCC#CCN, 1.468
chloromethyl: COCC#CCCl, 1.468
propargyl: C#CCC#CCOC, 1.469
2-hydroxyethyl: COCC#CCCO, 1.469
2-oxopropyl: COCC#CCC(C)=O, 1.469
H: C#CCOC (methoxymethylacetylene), 1.469

## Length of the C-N bond

substituent: molecule, length of the C-N bond (Å)
fluoro: C=Cc1cccc(S(=O)(=O)NCF)c1, 1.416
acetoxy: C=Cc1cccc(S(=O)(=O)NCOC(C)=O)c1, 1.429
carboxy: C=Cc1cccc(S(=O)(=O)NCC(=O)O)c1, 1.447
methoxycarbonyl: C=Cc1cccc(S(=O)(=O)NCC(=O)OC)c1, 1.450
acetyl: C=Cc1cccc(S(=O)(=O)NCC(C)=O)c1, 1.451
carbamoyl: C=Cc1cccc(S(=O)(=O)NCC(N)=O)c1, 1.451
acetamido: C=Cc1cccc(S(=O)(=O)NCNC(C)=O)c1, 1.452
methylthio: C=Cc1cccc(S(=O)(=O)NCSC)c1, 1.457
H: C=Cc1cccc(S(=O)(=O)NC)c1, 1.459
ethyl: C=Cc1cccc(S(=O)(=O)NCCC)c1, 1.463
cyclopropyl: C=Cc1cccc(S(=O)(=O)NCC2CC2)c1, 1.464
hydroxymethyl: C=Cc1cccc(S(=O)(=O)NCCO)c1, 1.470

## Length of the C:O bond

substituent: molecule, length of the C:O bond (Å)
hydroxy: O=Cc1cc(O)on1, 1.341
trifluoromethyl: O=Cc1cc(C(F)(F)F)on1, 1.345
chloro: O=Cc1cc(Cl)on1, 1.345
bromo: O=Cc1cc(Br)on1, 1.345
acetamido: CC(=O)Nc1cc(C=O)no1, 1.347
dimethylamino: CN(C)c1cc(C=O)no1, 1.349
mercapto: O=Cc1cc(S)on1, 1.350
methylthio: CSc1cc(C=O)no1, 1.351
benzyl: O=Cc1cc(Cc2ccccc2)on1, 1.353
formyl: O=Cc1cc(C=O)on1, 1.353
methyl: Cc1cc(C=O)no1, 1.353
cyano: N#Cc1cc(C=O)no1, 1.354